Reaction enthalpies from bond strengths, calculated (isolated molecules, 298.15 K, bond dissociation enthalpies in kJ/mol, from a machine-learned potential, ±2 kJ/mol):

NC(=O)c1cc2ccc(Br)cc2o1 + C → Cc1ccc2cc(C(N)=O)oc2c1 + Br; broken C-Br in NC(=O)c1cc2ccc(Br)cc2o1 342, C-H in C 438; formed C-C in Cc1ccc2cc(C(N)=O)oc2c1 433, Br-H in Br 365; ΔH 780 - 798 = -18 kJ/mol

NC(=O)N1CCC([N+](=O)[O-])CC1=O + F → NC(=O)N1CCC(F)CC1=O + O=[NH+][O-]; broken C-N in NC(=O)N1CCC([N+](=O)[O-])CC1=O 246, F-H in F 570; formed C-F in NC(=O)N1CCC(F)CC1=O 470, N-H in O=[NH+][O-] 294; ΔH 816 - 764 = 52 kJ/mol